Calculated positions (Å), relaxed molecules. Atoms in the order of the SMILES, hydrogens last

16
C4H9ClOS
C -2.041 -0.169 1.080
C -0.585 -0.234 0.643
C -0.261 0.795 -0.416
Cl -0.987 0.417 -1.996
S 1.533 1.085 -0.662
C 2.018 -0.593 -1.080
O 2.064 1.350 0.695
H -2.284 0.818 1.474
H -2.236 -0.899 1.864
H -2.711 -0.378 0.248
H 0.079 -0.031 1.487
H -0.351 -1.228 0.263
H -0.630 1.780 -0.130
H 1.456 -0.937 -1.945
H 1.860 -1.230 -0.214
H 3.078 -0.544 -1.315

Bonds of each atom but hydrogen, with their lengths:
C1: C2 1.522, H8 1.090, H9 1.089, H10 1.088
C2: C1 1.522, C3 1.512, H11 1.093, H12 1.090
C3: C2 1.512, Cl4 1.779, S5 1.834, H13 1.090
Cl4: C3 1.779
S5: C3 1.834, C6 1.796, O7 1.481
C6: S5 1.796, H14 1.087, H15 1.087, H16 1.087
O7: S5 1.481

Double bond: S5=O7

SMILES: CC[C@H](Cl)[S@](C)=O

27
C11H12N2O2
C 2.482 -2.297 0.155
O 1.121 -2.205 0.515
C 0.303 -2.000 -0.615
C -1.130 -1.870 -0.151
C -1.293 -0.760 0.894
N -2.768 -0.657 1.139
O -3.113 -1.193 2.161
C -0.792 0.570 0.410
C -1.459 1.261 -0.603
C -0.969 2.472 -1.067
C 0.203 3.001 -0.521
C 0.719 4.248 -1.007
N 1.137 5.253 -1.404
C 0.873 2.318 0.495
C 0.370 1.110 0.957
H 2.825 -1.373 -0.320
H 3.048 -2.467 1.066
H 2.650 -3.130 -0.534
H 0.620 -1.095 -1.147
H 0.396 -2.845 -1.307
H -1.766 -1.655 -1.012
H -1.465 -2.810 0.290
H -0.807 -1.051 1.824
H -2.369 0.855 -1.021
H -1.484 3.012 -1.848
H 1.776 2.736 0.915
H 0.888 0.573 1.739

Bonds of each atom but hydrogen, with their lengths:
C1: O2 1.411, H16 1.094, H17 1.086, H18 1.094
O2: C1 1.411, C3 1.410
C3: O2 1.410, C4 1.512, H19 1.097, H20 1.096
C4: C3 1.512, C5 1.533, H21 1.092, H22 1.091
C5: C4 1.533, N6 1.499, C8 1.501, H23 1.089
N6: C5 1.499, O7 1.204
O7: N6 1.204
C8: C5 1.501, C9 1.396, C15 1.393
C9: C8 1.396, C10 1.386, H24 1.081
C10: C9 1.386, C11 1.397, H25 1.080
C11: C10 1.397, C12 1.434, C14 1.396
C12: C11 1.434, N13 1.159
N13: C12 1.159
C14: C11 1.396, C15 1.388, H26 1.080
C15: C8 1.393, C14 1.388, H27 1.081

Double bond: N6=O7
Triple bond: C12#N13
Aromatic bonds: C8:C9, C8:C15, C9:C10, C10:C11, C11:C14, C14:C15

SMILES: COCC[C@H](N=O)c1ccc(C#N)cc1

19
C5H9FO4
O -1.155 1.888 -2.473
C -0.277 1.074 -2.538
O 0.707 1.112 -3.458
C -0.092 -0.117 -1.623
O -1.173 -0.297 -0.749
C -1.172 0.599 0.335
O -0.066 0.422 1.172
C -0.078 -0.820 1.850
C 1.265 -1.025 2.484
F 2.214 -1.280 1.506
H 0.545 1.894 -4.000
H 0.852 0.002 -1.086
H -0.014 -1.011 -2.238
H -1.130 1.631 -0.007
H -2.106 0.399 0.863
H -0.851 -0.819 2.626
H -0.283 -1.636 1.154
H 1.577 -0.133 3.025
H 1.239 -1.880 3.157

Bonds of each atom but hydrogen, with their lengths:
O1: C2 1.199
C2: O1 1.199, O3 1.348, C4 1.513
O3: C2 1.348, H11 0.965
C4: C2 1.513, O5 1.402, H12 1.093, H13 1.088
O5: C4 1.402, C6 1.406
C6: O5 1.406, O7 1.398, H14 1.088, H15 1.091
O7: C6 1.398, C8 1.415
C8: O7 1.415, C9 1.499, H16 1.095, H17 1.092
C9: C8 1.499, F10 1.386, H18 1.089, H19 1.088
F10: C9 1.386

Double bond: O1=C2

SMILES: O=C(O)COCOCCF

11
C5H4N2
C 0.482 1.634 2.251
C 0.208 0.973 1.279
C -0.111 0.193 0.143
C -1.207 0.172 -0.685
N -1.053 -0.771 -1.667
C 0.120 -1.317 -1.441
N 0.733 -0.773 -0.361
H 0.716 2.221 3.104
H -2.087 0.786 -0.616
H 0.569 -2.102 -2.023
H 1.630 -1.019 0.016

Bonds of each atom but hydrogen, with their lengths:
C1: C2 1.207, H8 1.062
C2: C1 1.207, C3 1.414
C3: C2 1.414, C4 1.374, N7 1.378
C4: C3 1.374, N5 1.370, H9 1.075
N5: C4 1.370, C6 1.313
C6: N5 1.313, N7 1.356, H10 1.075
N7: C3 1.378, C6 1.356, H11 1.004

Triple bond: C1#C2
Aromatic bonds: C3:C4, C3:N7, C4:N5, N5:C6, C6:N7

SMILES: C#Cc1cnc[nH]1